Calculated enthalpies of isomers of C11H10N2O3 (isolated molecules, 298.15 K, machine-learned potential, ±3 kJ/mol)

isomer: ΔH relative to the lowest isomer listed (kJ/mol)
O=C1NC(=O)[C@@H](c2ccncc2)[C@@H]1[C@@H]1CO1: 131.0
COc1ccc(-c2cc(=O)[nH]c(=O)[nH]2)cc1: 0.0
C=C[C@@H]1NC(=O)[C@H]1c1ccc([N+](=O)[O-])cc1: 421.5